Conformers of CCC#CCc1ccc(C)cc1 (computed, isolated molecules, atoms numbered as in the SMILES, hydrogens last, machine-learned potential, ±0.4 kJ/mol)

conformer: shape, energy above the lowest (kJ/mol)
1: C4-C5-C6-C7 -87°, 0.0
2: C4-C5-C6-C7 90°, 0.1
3: C4-C5-C6-C7 -91°, 0.2